**Computed dissociation curves (gas phase, molecules kept rigid in the shapes that they have in contact, zero with the same shapes far apart, machine-learned potential, ±0.004 eV)**

C=C/C=C/O and hydrogen cyanide (C#N), H···N:

{"distance_angstrom": 1.62, "interaction_energy_ev": -0.099}
{"distance_angstrom": 1.82, "interaction_energy_ev": -0.225}
{"distance_angstrom": 2.02, "interaction_energy_ev": -0.252}
{"distance_angstrom": 2.22, "interaction_energy_ev": -0.238}
{"distance_angstrom": 2.42, "interaction_energy_ev": -0.210}
{"distance_angstrom": 2.72, "interaction_energy_ev": -0.165}
{"distance_angstrom": 3.02, "interaction_energy_ev": -0.127}
{"distance_angstrom": 3.52, "interaction_energy_ev": -0.083}
{"distance_angstrom": 4.02, "interaction_energy_ev": -0.056}
{"distance_angstrom": 5.02, "interaction_energy_ev": -0.029}
{"distance_angstrom": 6.02, "interaction_energy_ev": -0.016}
{"distance_angstrom": 8.02, "interaction_energy_ev": -0.008}

C[SiH2][SiH3] and hydrogen sulfide (S), Si···S:

{"distance_angstrom": 3.67, "interaction_energy_ev": -0.054}
{"distance_angstrom": 3.87, "interaction_energy_ev": -0.080}
{"distance_angstrom": 4.07, "interaction_energy_ev": -0.086}
{"distance_angstrom": 4.27, "interaction_energy_ev": -0.082}
{"distance_angstrom": 4.47, "interaction_energy_ev": -0.073}
{"distance_angstrom": 4.77, "interaction_energy_ev": -0.058}
{"distance_angstrom": 5.07, "interaction_energy_ev": -0.044}
{"distance_angstrom": 5.57, "interaction_energy_ev": -0.027}
{"distance_angstrom": 6.07, "interaction_energy_ev": -0.017}
{"distance_angstrom": 7.07, "interaction_energy_ev": -0.008}
{"distance_angstrom": 8.07, "interaction_energy_ev": -0.003}
{"distance_angstrom": 10.07, "interaction_energy_ev": -0.001}

NCCC(Cl)Cl and methyl formate (COC=O), N···O:

{"distance_angstrom": 2.68, "interaction_energy_ev": -0.132}
{"distance_angstrom": 2.88, "interaction_energy_ev": -0.221}
{"distance_angstrom": 3.08, "interaction_energy_ev": -0.242}
{"distance_angstrom": 3.28, "interaction_energy_ev": -0.231}
{"distance_angstrom": 3.48, "interaction_energy_ev": -0.207}
{"distance_angstrom": 3.78, "interaction_energy_ev": -0.165}
{"distance_angstrom": 4.08, "interaction_energy_ev": -0.128}
{"distance_angstrom": 4.58, "interaction_energy_ev": -0.082}
{"distance_angstrom": 5.08, "interaction_energy_ev": -0.053}
{"distance_angstrom": 6.08, "interaction_energy_ev": -0.025}
{"distance_angstrom": 7.08, "interaction_energy_ev": -0.014}
{"distance_angstrom": 9.08, "interaction_energy_ev": -0.006}